# Calculated enthalpies of isomers (gas phase, 298.15 K)

## C12H18N2 (±0.6 kcal/mol)

| isomer | ΔH relative to the lowest isomer listed (kcal/mol) |
| --- | --- |
| CN(C)C/N=C/CCc1ccccc1 | 26.0 |
| CCCN(C)/C=C/c1ccc(N)cc1 | 17.5 |
| CC(C)(C)[N@]1C[C@H]1c1ccc(N)cc1 | 22.9 |
| CC(C)(C)CC(=N)c1ccc(N)cc1 | 0.0 |
| Nc1ccc([C@H](N)CC2CCC2)cc1 | 17.8 |
| CC(C)(C)/C=N/Cc1ccc(N)cc1 | 8.4 |
| CN(C)CN(C)/C=C/c1ccccc1 | 31.1 |
| Cc1ccc(/C=C/N(C)CCN)cc1 | 21.2 |

## C13H21N5O2S2 (±0.3 kcal/mol)

| isomer | ΔH relative to the lowest isomer listed (kcal/mol) |
| --- | --- |
| CC(C)[C@H]1C[C@H](/C(=N/c2csnn2)NN)[C@@H]2C[C@H](O)O[C@H]2S1 | 2.1 |
| CC(C)[C@H]1C[C@H](/C(=N\c2csnn2)NN)[C@H]2C[C@H](O)O[C@@H]2S1 | 4.3 |
| CC(C)[C@H]1C[C@H](/C(=N\c2csnn2)NN)[C@H]2C[C@@H](O)O[C@H]2S1 | 0.0 |
| CC(C)[C@H]1C[C@H](/C(=N\c2csnn2)NN)[C@H]2C[C@@H](O)O[C@@H]2S1 | 5.5 |

## C15H20O2 (±0.3 kcal/mol)

| isomer | ΔH relative to the lowest isomer listed (kcal/mol) |
| --- | --- |
| CC(C)(C)[C@H]1C[C@@H](Cc2ccccc2)C(=O)O1 | 0.0 |
| CC(C)(C)[C@H]1C[C@H](Cc2ccccc2)C(=O)O1 | 0.4 |

## C9H17BF2N2O4S (±0.3 kcal/mol)

| isomer | ΔH relative to the lowest isomer listed (kcal/mol) |
| --- | --- |
| NC[C@H]1CC[C@H](F)[C@@H](SB(O)O)C[C@H](F)[C@@H]1[N+](=O)[O-] | 2.6 |
| NC[C@H]1CC[C@H](F)[C@H](SB(O)O)C[C@@H](F)[C@H]1[N+](=O)[O-] | 1.6 |
| NC[C@H]1CC[C@H](F)[C@@H](SB(O)O)C[C@H](F)[C@H]1[N+](=O)[O-] | 0.0 |
| NC[C@H]1CC[C@@H](F)[C@H](SB(O)O)C[C@H](F)[C@H]1[N+](=O)[O-] | 2.7 |

## C8H15P (±0.19 kcal/mol)

| isomer | ΔH relative to the lowest isomer listed (kcal/mol) |
| --- | --- |
| CP(C)C/C=C/C1CC1 | 0.0 |
| CP(C)C/C=C\C1CC1 | 0.5 |

## C9H15NO5 (±0.2 kcal/mol)

| isomer | ΔH relative to the lowest isomer listed (kcal/mol) |
| --- | --- |
| O=[N+]([O-])[C@H]1CO[C@H]2C[C@H](CCO)O[C@@H]2C1 | 4.3 |
| O=[N+]([O-])[C@H]1CO[C@H]2C[C@@H](CCO)O[C@H]2C1 | 2.3 |
| O=[N+]([O-])[C@H]1CO[C@H]2C[C@H](CCO)O[C@H]2C1 | 0.0 |
| O=[N+]([O-])[C@H]1CO[C@H]2C[C@@H](CCO)O[C@@H]2C1 | 4.3 |

## C4H2N2O (±0.3 kcal/mol)

| isomer | ΔH relative to the lowest isomer listed (kcal/mol) |
| --- | --- |
| C#Cc1cnon1 | 52.4 |
| N#Cc1ccon1 | 2.2 |
| N#Cc1cnoc1 | 0.0 |

## C4H6O2S (±0.3 kcal/mol)

| isomer | ΔH relative to the lowest isomer listed (kcal/mol) |
| --- | --- |
| CS(=O)(=O)C1=CC1 | 6.9 |
| CS(=O)(=O)C1C=C1 | 0.0 |
| S[C@H]1C=CCOO1 | 13.8 |